**Tautomers, computed (isolated molecules, 298.15 K, ±1.2 kJ/mol)**

| tautomer A | tautomer B | ΔH (A to B) (kJ/mol) | ΔG (A to B) (kJ/mol) | B at equilibrium (%) |
| --- | --- | --- | --- | --- |
| CSC=C(O)Cl | CSCC(=O)Cl | -77.0 | -76.3 | >99 |